Calculated positions (Å) and forces (eV/Å, ±0.009), a distorted molecule. Atoms in the order of the SMILES, hydrogens last

N#Cc1cccc(C[SiH3])c1

Energy above the relaxed shape: 1.928 eV

Positions:
N1 -3.238 0.824 2.946
C2 -2.332 0.880 2.228
C3 -1.210 0.950 1.335
C4 -0.250 1.948 1.503
C5 0.823 2.001 0.625
C6 0.936 1.075 -0.404
C7 -0.023 0.075 -0.584
C8 0.124 -0.947 -1.673
Si9 1.337 -2.234 -1.441
C10 -1.096 0.019 0.302
H11 -0.351 2.663 2.306
H12 1.574 2.770 0.741
H13 1.776 1.129 -1.084
H14 0.614 -0.507 -2.544
H15 -0.855 -1.303 -1.999
H16 0.475 -3.039 0.072
H17 2.481 -1.954 -0.691
H18 1.268 -3.415 -2.173
H19 -1.854 -0.745 0.191

Forces:
N1 0.015 0.006 -0.009
C2 -0.009 -0.007 0.002
C3 0.021 0.039 -0.016
C4 -0.010 -0.039 -0.027
C5 0.042 0.053 0.017
C6 -0.041 -0.044 -0.021
C7 0.262 -0.094 0.153
C8 -0.487 1.600 -1.203
Si9 -2.771 -2.742 5.142
C10 -0.034 -0.132 -0.131
H11 0.001 0.007 0.009
H12 -0.021 -0.023 -0.002
H13 0.021 0.025 -0.003
H14 -0.584 0.923 -0.413
H15 0.265 -0.248 0.012
H16 1.282 0.992 -2.042
H17 1.700 0.717 0.141
H18 0.299 -1.032 -1.623
H19 0.048 -0.001 0.019